**Computed geometry (isolated molecules, Å, at the energy minimum)**

49
C19H25N5
N 4.899 0.119 -4.736
H 2.442 2.055 -0.851
N 1.378 -0.687 -4.714
H -4.440 0.078 1.969
H -0.330 1.060 2.510
C -0.703 -0.131 0.748
C -1.698 -1.202 0.295
C 2.557 -0.201 -4.252
C 1.845 0.390 0.361
H -4.157 -2.349 2.439
H -1.508 -2.120 0.861
C -3.141 -0.752 0.491
C 2.718 0.446 -3.020
H -0.784 -0.604 2.842
H -1.525 -1.451 -0.755
N 4.089 -0.976 0.067
H -3.827 -1.348 3.848
H 0.997 -1.291 1.379
H -2.498 -2.068 2.949
H 3.632 -0.831 -6.019
H -2.429 0.346 4.543
H -0.528 0.268 -2.118
H 2.745 1.859 1.459
C -0.997 0.257 2.198
C 3.718 -0.333 -5.061
C -2.445 0.702 2.403
C -3.443 -0.372 1.942
C 1.640 1.317 -0.857
H -3.326 0.118 -0.148
H 2.057 0.699 2.368
H -0.869 0.758 0.129
H -0.611 -0.882 -4.298
H 0.748 -1.291 -0.347
H -2.607 1.572 1.755
C 4.038 0.898 -2.736
H 4.263 1.400 -1.805
H 0.713 1.860 -0.683
C 0.723 -0.649 0.536
C -3.477 -1.601 2.848
C -2.674 1.144 3.841
H -3.714 1.430 4.007
N 1.934 1.256 1.532
H -3.826 -1.536 0.163
N 5.062 0.757 -3.537
H -2.045 2.001 4.085
C 0.387 0.146 -2.682
C 3.101 -0.381 0.172
C 0.336 -0.504 -3.932
C 1.579 0.626 -2.191
SMILES: C[C@@H]1CC[C@H](C[C@@](N)(C#N)Cc2ccnc3cnncc23)C[C@@H]1C

31
C13H16Cl2
H -4.147 -2.752 -0.176
Cl -4.973 -2.253 2.495
C -3.418 -2.106 0.291
H 0.967 1.251 -2.582
Cl 4.296 1.635 0.941
H -0.213 -0.783 -1.598
H 2.338 -0.788 -1.759
C 1.161 -0.798 0.035
H 1.024 2.744 -1.665
C 2.372 1.198 -0.968
C -2.302 -1.661 -0.411
H 3.173 1.455 -1.665
C 2.364 -0.318 -0.772
C -2.663 -0.877 2.226
H -0.175 1.651 0.223
H 1.967 1.693 1.120
H -2.813 -0.576 3.253
H 1.174 -1.886 0.110
C -1.556 -0.444 1.509
H 1.221 -0.421 1.060
C -0.167 1.180 -0.764
C 1.039 1.656 -1.569
H -2.169 -1.971 -1.440
C -3.588 -1.709 1.608
C 2.649 1.960 0.318
H -0.840 0.204 1.999
H 3.291 -0.636 -0.294
C -0.158 -0.342 -0.596
H 2.593 3.033 0.152
H -1.090 1.488 -1.259
C -1.356 -0.826 0.180
SMILES: ClC[C@H]1CC[C@@H](c2ccc(Cl)cc2)CC1

31
C13H16Cl2
C -2.638 -0.149 0.198
C -0.561 1.067 -0.550
C -1.778 -1.015 1.117
H -0.385 -1.695 -0.373
H -0.593 0.609 -1.543
H 2.604 1.009 1.577
H 4.927 0.806 0.750
C 2.791 0.546 0.617
H 0.246 -1.763 1.263
H -2.234 -2.000 1.239
H -4.011 0.552 1.711
C 3.290 -0.637 -1.843
C 4.338 -0.155 -1.070
Cl 5.964 -0.296 -1.653
H 1.179 -0.896 -1.980
C -4.028 -0.027 0.790
C 1.990 -0.519 -1.371
C 0.304 0.204 0.372
H -4.459 -1.005 0.992
H -2.725 -0.651 -0.771
Cl -5.168 0.803 -0.312
H -2.582 1.816 -0.690
H 3.495 -1.095 -2.800
H 0.349 0.703 1.346
H -1.952 1.736 0.948
C 4.101 0.437 0.161
C -0.358 -1.161 0.581
C 1.717 0.073 -0.135
C -1.980 1.210 -0.013
H -0.101 2.049 -0.672
H -1.744 -0.555 2.111
SMILES: ClC[C@H]1CC[C@H](c2ccc(Cl)cc2)CC1

28
C11H11FO4S
C 1.884 -1.382 -1.330
O 0.508 3.412 0.182
C -1.523 1.795 0.141
H 3.958 -1.561 -0.744
C 0.333 -2.711 -0.065
H -2.988 0.678 0.284
C -0.998 3.412 2.315
C -1.401 -0.322 -1.024
H 1.202 -3.920 1.501
C 2.660 -2.776 0.438
F 3.671 -3.254 1.179
C 2.939 -1.870 -0.567
C 1.374 -3.209 0.707
H -0.663 4.398 2.630
H -0.681 -3.035 0.132
O -1.776 4.383 0.035
C -0.581 -1.245 -1.891
H 0.185 1.230 -0.942
H -1.235 -2.042 -2.240
H 2.086 -0.673 -2.122
H -0.350 2.639 2.718
O -2.525 -0.650 -0.638
C -0.807 0.949 -0.628
H -2.036 3.253 2.588
H -0.206 -0.689 -2.750
C 0.576 -1.796 -1.091
S -0.872 3.409 0.558
O -2.735 1.575 0.624
SMILES: CS(=O)(=O)/C(O)=C/C(=O)Cc1ccc(F)cc1

33
C12H17N3O
C -0.059 -0.992 -0.189
H 1.619 -2.062 -0.946
C -0.104 0.162 0.637
N -1.267 0.715 0.985
H -4.464 0.056 0.427
C -3.694 0.698 0.860
H -4.797 2.533 0.530
H 1.589 1.321 1.561
H 4.155 -0.353 -3.147
H -3.817 -0.265 2.806
H 3.943 0.010 1.112
H 3.796 -1.592 0.410
C 1.247 0.508 0.943
C 3.550 -0.626 -2.280
N -1.117 -1.606 -0.685
C 3.526 -0.545 0.274
H -3.747 2.079 -0.819
C 4.160 -0.034 -1.027
H -3.176 -1.489 -0.694
C -3.832 2.099 0.268
C 2.041 -0.418 0.316
H 5.226 -0.263 -1.002
H 2.540 -0.235 -2.430
N 1.253 -1.328 -0.360
H 3.363 -2.436 -2.999
C -3.878 0.734 2.375
H -4.848 1.162 2.631
H -3.099 1.347 2.826
C -2.269 -1.031 -0.321
O 3.502 -2.048 -2.135
H 4.056 1.051 -1.085
C -2.354 0.105 0.500
H -3.044 2.742 0.659
SMILES: CC(C)c1cnc2[nH]c(CCCO)cc2n1

33
C13H19N
H 2.290 -0.198 0.018
C -0.409 2.218 -0.129
C 0.098 3.878 3.254
N 2.083 -0.862 -0.719
H -0.945 0.255 -1.727
H 0.488 1.193 3.463
H -1.122 -4.220 -0.327
H -1.994 -4.476 -1.904
C 0.125 0.519 1.463
H -0.475 4.226 0.614
C 0.019 2.838 2.172
C 1.100 -0.294 -1.639
C -0.199 0.867 0.150
H 0.298 -0.517 1.719
H 1.390 0.689 -2.028
H 0.818 3.592 4.020
H 0.883 -3.363 -1.561
C -0.055 -3.402 -2.095
H 0.396 4.843 2.849
C -0.841 -1.497 -0.508
C 0.233 1.490 2.454
H 2.952 -1.036 -1.205
H -1.761 -1.312 0.052
C -0.304 3.186 0.861
H -1.771 -2.054 -2.422
C -1.261 -3.909 -1.352
H -0.138 -1.980 0.173
C -0.271 -0.152 -0.965
H 1.006 -0.969 -2.489
H -0.869 4.007 3.742
H -0.663 2.515 -1.140
C -1.122 -2.442 -1.646
H 0.021 -3.633 -3.147
SMILES: Cc1ccc([C@@H](CN)CC2CC2)cc1